## Conformers, computed (gas phase, atoms numbered as in the SMILES, hydrogens last, machine-learned potential, ±0.1 kcal/mol)

### CP(C)Oc1cccc(CO)c1C(C)(C)C

conformer	shape	ΔE (kcal/mol)
1	C1-P2-O4-C5 -104°; P2-O4-C5-C6 26°; C8-C9-C10-O11 -108°; C9-C10-O11-H28 51°; C9-C12-C13-C14 8°	0.00
2	C1-P2-O4-C5 -86°; P2-O4-C5-C6 -2°; C8-C9-C10-O11 106°; C9-C10-O11-H28 -50°; C9-C12-C13-C14 -7°	0.17
3	C1-P2-O4-C5 112°; P2-O4-C5-C6 20°; C8-C9-C10-O11 -107°; C9-C10-O11-H28 50°; C9-C12-C13-C14 125°	0.74
4	C1-P2-O4-C5 -100°; P2-O4-C5-C6 25°; C8-C9-C10-O11 -102°; C9-C10-O11-H28 173°; C9-C12-C13-C14 -113°	1.77
5	C1-P2-O4-C5 -100°; P2-O4-C5-C6 22°; C8-C9-C10-O11 -9°; C9-C10-O11-H28 -66°; C9-C12-C13-C14 6°	1.99

### CC(C)(C)CNc1cccc(C#N)c1

conformer	shape	ΔE (kcal/mol)
1	C1-C2-C5-N6 62°; C2-C5-N6-C7 -178°; C5-N6-C7-C8 167°	0.00
2	C1-C2-C5-N6 62°; C2-C5-N6-C7 -178°; C5-N6-C7-C8 -15°	0.19
3	C1-C2-C5-N6 61°; C2-C5-N6-C7 -113°; C5-N6-C7-C8 24°	0.35
4	C1-C2-C5-N6 -59°; C2-C5-N6-C7 -89°; C5-N6-C7-C8 166°	0.38
5	C1-C2-C5-N6 -178°; C2-C5-N6-C7 -90°; C5-N6-C7-C8 -15°	0.59

### NC(=O)[C@H]1CCC(=O)[C@@H](F)C1

conformer	shape	ΔE (kcal/mol)
1	H12-N1-C2-O3 -178°; N1-C2-C4-C5 124°	0.00
2	H12-N1-C2-O3 -13°; N1-C2-C4-C5 -178°	0.46
3	H12-N1-C2-O3 -154°; N1-C2-C4-C5 -142°	0.55
4	H12-N1-C2-O3 175°; N1-C2-C4-C5 -64°	1.22
5	H12-N1-C2-O3 -179°; N1-C2-C4-C5 160°	3.46

### CS[C@@H]1CC[C@H](C(C)C)CC1

conformer	shape	ΔE (kcal/mol)
1	C1-S2-C3-C4 -69°; C5-C6-C7-C8 179°; S2 on C3 equatorial; C7 on C6 axial	0.00
2	C1-S2-C3-C4 64°; C5-C6-C7-C8 180°; S2 on C3 equatorial; C7 on C6 axial	0.44
3	C1-S2-C3-C4 -70°; C5-C6-C7-C8 72°; S2 on C3 equatorial; C7 on C6 axial	3.43
4	C1-S2-C3-C4 -71°; C5-C6-C7-C8 47°	4.00
5	C1-S2-C3-C4 -71°; C5-C6-C7-C8 -68°	4.19

### CS[C@@H]1CC[C@@H](C(C)C)CC1

conformer	shape	ΔE (kcal/mol)
1	C1-S2-C3-C4 -168°; C5-C6-C7-C8 -56°; S2 on C3 equatorial; C7 on C6 equatorial	0.00
2	C1-S2-C3-C4 -170°; C5-C6-C7-C8 59°; S2 on C3 equatorial; C7 on C6 equatorial	0.07
3	C1-S2-C3-C4 -167°; C5-C6-C7-C8 -168°; S2 on C3 equatorial; C7 on C6 equatorial	0.09
4	C1-S2-C3-C4 63°; C5-C6-C7-C8 -57°; S2 on C3 equatorial; C7 on C6 equatorial	0.55
5	C1-S2-C3-C4 -72°; C5-C6-C7-C8 -66°	5.30